# Conformers, calculated (isolated molecules, atoms numbered as in the SMILES, hydrogens last, ±0.4 kJ/mol)

## C1CC[C@@H]2SCCC[C@H]2NC1

conformer  shape                                      ΔE (kJ/mol)
1          C3 on C4 equatorial; N10 on C9 equatorial  0.0
2          C3 on C4 equatorial; N10 on C9 equatorial  5.7
3          differs in other angles                    18.6
4          differs in other angles                    23.0
5          differs in other angles                    25.5

## C1CC[C@@H]2[C@@H]3CNCC[C@H]3CCCS[C@@H]2CC1

conformer  shape                                       ΔE (kJ/mol)
1          C4 on C5 equatorial; C11 on C10 equatorial  0.0
2          C4 on C5 equatorial; C11 on C10 equatorial  11.4
3          C4 on C5 equatorial; C11 on C10 equatorial  26.6
4          C4 on C5 axial; C11 on C10 axial            31.9